**Acidities, computed (gas phase, 298.15 K, ±0.02 eV)**

O=C(C[N+](=O)[O-])NO

ion formed: atom | deprotonation enthalpy (eV)
O=C([CH-][N+](=O)[O-])NO: C | 14.079
O=C(C[N+](=O)[O-])[N-]O: N | 14.261
O=C(C[N+](=O)[O-])N[O-]: O | 14.723

O=C(C[SiH3])NO

O=C(C[SiH3])[N-]O: N | 14.728
O=C([CH-][SiH3])NO: C | 15.170
O=C(C[SiH3])N[O-]: O | 15.182

O=CCC(=O)NO

O=C[CH-]C(=O)NO: C | 14.363
O=CCC(=O)[N-]O: N | 14.559
O=CCC(=O)N[O-]: O | 15.013

CC(=O)OCC(=O)O

CC(=O)OCC(=O)[O-]: O | 14.624
[CH2-]C(=O)OCC(=O)O: C | 15.131
CC(=O)O[CH-]C(=O)O: C | 15.747

CP(C)CC(=O)O

CP(C)CC(=O)[O-]: O | 14.794
CP(C)[CH-]C(=O)O: C | 15.440

CS(=O)(=O)CC(=O)O

CS(=O)(=O)CC(=O)[O-]: O | 14.206
CS(=O)(=O)[CH-]C(=O)O: C | 14.518
[CH2-]S(=O)(=O)CC(=O)O: C | 15.154

CS(=O)CC(=O)O

CS(=O)CC(=O)[O-]: O | 14.411
CS(=O)[CH-]C(=O)O: C | 14.983
[CH2-]S(=O)CC(=O)O: C | 15.372

C[Si](C)(C)CC(=O)O

C[Si](C)(C)CC(=O)[O-]: O | 14.936
C[Si](C)(C)[CH-]C(=O)O: C | 15.538